Isomers, computed (isolated molecules, 298.15 K, from a machine-learned potential, ±0.2 kcal/mol):

C7H12N4O5S

| isomer | ΔH relative to the lowest isomer listed (kcal/mol) |
| --- | --- |
| N#CN1CO[C@H](OC[C@H](/C=N\O)S(N)(=O)=O)C1 | 1.9 |
| N#CN1CO[C@H](OC[C@@H](/C=N/O)S(N)(=O)=O)C1 | 1.8 |
| N#CN1CO[C@H](OC[C@@H](/C=N\O)S(N)(=O)=O)C1 | 0.2 |
| N#CN1CO[C@H](OC[C@H](/C=N/O)S(N)(=O)=O)C1 | 0.0 |

C8H8O3

| isomer | ΔH relative to the lowest isomer listed (kcal/mol) |
| --- | --- |
| C/C(=C/c1ccco1)C(=O)O | 3.0 |
| C/C(=C\c1ccco1)C(=O)O | 0.0 |

C5H11NS2

| isomer | ΔH relative to the lowest isomer listed (kcal/mol) |
| --- | --- |
| C/N=C(\CSC)SC | 0.8 |
| C/N=C(/CSC)SC | 0.0 |

C6H6F3NO4

| isomer | ΔH relative to the lowest isomer listed (kcal/mol) |
| --- | --- |
| NC(=O)/C=C\C(=O)OCOC(F)(F)F | 1.9 |
| NC(=O)/C=C/C(=O)OCOC(F)(F)F | 0.0 |